## Calculated bonds broken and formed (gas phase, 298.15 K, bond dissociation enthalpies in kJ/mol, ±2 kJ/mol)

O=C(O)c1cccc(Cl)n1 + [H][H] (hydrogen) → O=Cc1cccc(Cl)n1 + O (water); broken C-O in O=C(O)c1cccc(Cl)n1 471.5, H-H in [H][H] (hydrogen) 435.4; formed C-H in O=Cc1cccc(Cl)n1 392.1, O-H in O (water) 496.4; ΔH 906.9 - 888.5 = 18.4 kJ/mol

Nc1cccc(C(=O)OCC2CC2)c1 + ClCl (chlorine) → Nc1cccc(C(=O)OCC2(Cl)CC2)c1 + Cl (hydrogen chloride); broken C-H in Nc1cccc(C(=O)OCC2CC2)c1 449.2, Cl-Cl in ClCl (chlorine) 242.0; formed C-Cl in Nc1cccc(C(=O)OCC2(Cl)CC2)c1 383.2, H-Cl in Cl (hydrogen chloride) 431.1; ΔH 691.2 - 814.3 = -123.1 kJ/mol